Calculated isomers (gas phase, 298.15 K):

C18H29NO4S (±1.4 kJ/mol)

| isomer | ΔH relative to the lowest isomer listed (kJ/mol) |
| --- | --- |
| CS(=O)(=O)[C@@H]1COC[C@H]1/N=C/[C@H]1CC[C@H]2CCC[C@@H]3COC[C@@]23C1 | 79 |
| CS(=O)(=O)[C@@H]1COC[C@@H]1/N=C\[C@H]1CC[C@H]2CCC[C@H]3COC[C@@]23C1 | 32 |
| CS(=O)(=O)[C@@H]1COC[C@@H]1/N=C/[C@@H]1CC[C@H]2CCC[C@@H]3COC[C@]23C1 | 11 |
| CS(=O)(=O)[C@@H]1COC[C@@H]1/N=C/[C@@H]1CC[C@H]2CCC[C@H]3COC[C@@]23C1 | 0 |

C11H22OSi (±1 kJ/mol)

| isomer | ΔH relative to the lowest isomer listed (kJ/mol) |
| --- | --- |
| C=C([C@@H]1C[C@H](C)CCO1)[Si](C)(C)C | 0 |
| C=C([C@@H]1C[C@@H](C)CCO1)[Si](C)(C)C | 7 |

C8H14N2 (±0.8 kJ/mol)

| isomer | ΔH relative to the lowest isomer listed (kJ/mol) |
| --- | --- |
| CN(C)/C=C/C=C/C=C\N | 0 |
| CN(C)/C=C/C=C\C=C/N | 3 |
| CN(C)/C=C/C=C/C=C/N | 0 |
| CN(C)/C=C/C=C\C=C\N | 4 |

C5H4F3NO5 (±1 kJ/mol)

| isomer | ΔH relative to the lowest isomer listed (kJ/mol) |
| --- | --- |
| O=C(O)CC(=O)O/N=C/OC(F)(F)F | 4 |
| O=C(O)CC(=O)O/N=C\OC(F)(F)F | 0 |

C4H9N5O2 (±2 kJ/mol)

| isomer | ΔH relative to the lowest isomer listed (kJ/mol) |
| --- | --- |
| CN(COCN)c1nnno1 | 13 |
| Nc1nonc1N(N)CCO | 90 |
| COc1n[nH]nc1[C@@H](O)NN | 0 |

C9H14O (±0.8 kJ/mol)

| isomer | ΔH relative to the lowest isomer listed (kJ/mol) |
| --- | --- |
| CO/C=C\C=C\C1CCC1 | 6 |
| CO/C=C/C=C\C1CCC1 | 4 |
| CO/C=C\C=C/C1CCC1 | 11 |
| CO/C=C/C=C/C1CCC1 | 0 |

C10H14O3 (±1 kJ/mol)

| isomer | ΔH relative to the lowest isomer listed (kJ/mol) |
| --- | --- |
| COC(=O)[C@@H]1C[C@@H]1/C=C/CC(C)=O | 2 |
| COC(=O)[C@@H]1C[C@H]1/C=C/CC(C)=O | 4 |
| COC(=O)[C@@H]1C[C@@H]1/C=C\CC(C)=O | 6 |
| COC(=O)[C@@H]1C[C@H]1/C=C\CC(C)=O | 0 |

C5H7FO2 (±0.8 kJ/mol)

| isomer | ΔH relative to the lowest isomer listed (kJ/mol) |
| --- | --- |
| CC(=O)/C=C(\O)CF | 0 |
| CC(=O)/C=C(/O)CF | 30 |